Calculated proton affinities (gas phase, 298.15 K, machine-learned potential, ±0.5 kcal/mol):

**CCc1ncoc1NC**

{"ion_formed": "CCc1[nH+]coc1NC", "atom": "N", "proton_affinity_kcal_per_mol": 221.9}
{"ion_formed": "CCc1ncoc1[NH2+]C", "atom": "N", "proton_affinity_kcal_per_mol": 208.9}

**CCc1nnc(C)[nH]1**

{"ion_formed": "CCc1[nH]c(C)n[nH+]1", "atom": "N", "proton_affinity_kcal_per_mol": 230.4}
{"ion_formed": "CCc1n[nH+]c(C)[nH]1", "atom": "N", "proton_affinity_kcal_per_mol": 230.0}

**CCc1nnc(CO)o1**

{"ion_formed": "CCc1n[nH+]c(CO)o1", "atom": "N", "proton_affinity_kcal_per_mol": 217.1}
{"ion_formed": "CCc1[nH+]nc(CO)o1", "atom": "N", "proton_affinity_kcal_per_mol": 214.3}

**CCc1nnc(CO)s1**

{"ion_formed": "CCc1[nH+]nc(CO)s1", "atom": "N", "proton_affinity_kcal_per_mol": 221.6}
{"ion_formed": "CCc1n[nH+]c(CO)s1", "atom": "N", "proton_affinity_kcal_per_mol": 221.4}

**CCc1nnc[nH]1**

{"ion_formed": "CCc1[nH]cn[nH+]1", "atom": "N", "proton_affinity_kcal_per_mol": 226.2}
{"ion_formed": "CCc1n[nH+]c[nH]1", "atom": "N", "proton_affinity_kcal_per_mol": 224.4}

**CCc1nnccc1F**

{"ion_formed": "CCc1[nH+]nccc1F", "atom": "N", "proton_affinity_kcal_per_mol": 219.8}
{"ion_formed": "CCc1n[nH+]ccc1F", "atom": "N", "proton_affinity_kcal_per_mol": 219.8}